Bond dissociation enthalpy by substituent (calculated, isolated molecules, 298.15 K, ±0.02 eV)

substituent	molecule	product	bond dissociation enthalpy (eV)
carbamoyl	CC(CF)CC(N)=O	CC([CH]C(N)=O)CF + [H]	4.131
chloro	CC(CF)CCl	CC([CH]Cl)CF + [H]	4.257
acetamido	CC(=O)NCC(C)CF	CC(=O)N[CH]C(C)CF + [H]	4.043
cyano	CC(CF)CC#N	CC([CH]C#N)CF + [H]	4.072
tert-butyl	CC(CF)CC(C)(C)C	CC([CH]C(C)(C)C)CF + [H]	4.274
methylsulfonyl	CC(CF)CS(C)(=O)=O	CC([CH]S(C)(=O)=O)CF + [H]	4.373
trifluoromethyl	CC(CF)CC(F)(F)F	CC([CH]C(F)(F)F)CF + [H]	4.436
H	CC(C)CF	[CH2]C(C)CF + [H]	4.410

substituent	molecule	product	bond dissociation enthalpy (eV)
hydroxy	N=C(C[SiH3])OCO	N=C(C[SiH3])O[CH]O + [H]	4.228
chloro	N=C(C[SiH3])OCCl	N=C(C[SiH3])O[CH]Cl + [H]	4.214
H	COC(=N)C[SiH3]	[CH2]OC(=N)C[SiH3] + [H]	4.301
cyanomethyl	N#CCCOC(=N)C[SiH3]	N#CC[CH]OC(=N)C[SiH3] + [H]	4.306
2-oxopropyl	CC(=O)CCOC(=N)C[SiH3]	CC(=O)C[CH]OC(=N)C[SiH3] + [H]	4.248
dihydroxyboryl	N=C(C[SiH3])OCB(O)O	N=C(C[SiH3])O[CH]B(O)O + [H]	4.019

substituent	molecule	product	bond dissociation enthalpy (eV)
mercapto	CC(CC(=O)O)OC(=O)CS	CC(CC(=O)O)OC(=O)[CH]S + [H]	3.653
H	CC(=O)OC(C)CC(=O)O	[CH2]C(=O)OC(C)CC(=O)O + [H]	4.276
bromo	CC(CC(=O)O)OC(=O)CBr	CC(CC(=O)O)OC(=O)[CH]Br + [H]	4.058
cyclopropyl	CC(CC(=O)O)OC(=O)CC1CC1	CC(CC(=O)O)OC(=O)[CH]C1CC1 + [H]	3.908
methylsulfonyl	CC(CC(=O)O)OC(=O)CS(C)(=O)=O	CC(CC(=O)O)OC(=O)[CH]S(C)(=O)=O + [H]	4.351
dimethylamino	CC(CC(=O)O)OC(=O)CN(C)C	CC(CC(=O)O)OC(=O)[CH]N(C)C + [H]	3.525